Bonds broken and formed, computed (gas phase, 298.15 K, bond dissociation enthalpies in kJ/mol, from a machine-learned potential, ±2 kJ/mol)

CC(CCN(C)C)N(C)C + [H][H] -> 2 CCN(C)C: ΔH -36.5 kJ/mol
  broken: C-C in CC(CCN(C)C)N(C)C 335.7, H-H in [H][H] 435.4
  formed: C-H in CCN(C)C 384.6, C-H in CCN(C)C 423.0